Geometry and vibrations, computed (gas phase, Å, at the energy minimum)

C[Si](C)(C)C1=C[C@H]1c1ccc([N+](=O)[O-])cc1, C12H15NO2Si:

31
C[Si](C)(C)C1=C[C@H]1c1ccc([N+](=O)[O-])cc1 C12H15NO2Si
C 0.4714 0.8310 -3.9647
Si -0.4422 0.2243 -2.4596
C -1.8765 -0.8648 -2.9357
C -1.0239 1.6464 -1.4051
C 0.7051 -0.7926 -1.4230
C 1.8409 -1.3026 -1.0476
C 0.7230 -1.6169 -0.1183
C 0.5830 -0.9321 1.1915
C 1.1060 0.3458 1.4130
C 0.9521 0.9781 2.6368
C 0.2661 0.3173 3.6457
N 0.1009 0.9774 4.9427
O -0.5135 0.3762 5.8126
O 0.5875 2.0910 5.0803
C -0.2635 -0.9507 3.4648
C -0.0992 -1.5665 2.2329
H -0.1795 1.4457 -4.5884
H 1.3336 1.4362 -3.6834
H 0.8274 -0.0022 -4.5712
H -1.5455 -1.7191 -3.5270
H -2.6034 -0.3072 -3.5282
H -2.3871 -1.2445 -2.0500
H -1.4907 1.2880 -0.4867
H -0.1950 2.2976 -1.1262
H -1.7572 2.2483 -1.9445
H 2.8977 -1.4159 -1.2086
H 0.2849 -2.6109 -0.1409
H 1.6377 0.8484 0.6169
H 1.3512 1.9629 2.8214
H -0.7865 -1.4313 4.2765
H -0.5047 -2.5571 2.0742

Vibrational wavenumbers, cm⁻¹: 16, 23, 37, 60, 80, 108, 131, 148, 162, 164, 171, 198, 207, 212, 248, 285, 329, 351, 411, 420, 461, 493, 532, 560, 635, 643, 661, 681, 707, 708, 711, 729, 769, 774, 780, 817, 845, 850, 868, 870, 873, 879, 897, 977, 986, 998, 1031, 1039, 1116, 1134, 1136, 1196, 1246, 1290, 1291, 1298, 1304, 1342, 1378, 1385, 1451, 1456, 1458, 1460, 1468, 1469, 1477, 1532, 1580, 1646, 1652, 1747, 3028, 3030, 3030, 3098, 3111, 3112, 3114, 3116, 3118, 3118, 3182, 3191, 3231, 3232, 3266
Zero-point energy: 634.2 kJ/mol
Entropy at 298.15 K (vibrations below 60 cm^-1 counted as 60): 567.1 J/(mol K)
Rotational constants (GHz): 1.072, 0.206, 0.197

CC(=O)/C=C/C=C/C#N, C7H7NO:

16
CC(=O)/C=C/C=C/C#N C7H7NO
C 1.2541 1.2803 -2.7464
C 1.3851 0.5019 -1.4665
O 2.4389 0.0212 -1.1028
C 0.1443 0.3496 -0.6580
C 0.1520 -0.3337 0.4976
C -1.0213 -0.5061 1.3212
C -0.9963 -1.1950 2.4765
C -2.1613 -1.3587 3.2833
N -3.1006 -1.5004 3.9470
H 0.5149 0.8059 -3.3928
H 0.8940 2.2872 -2.5313
H 2.2125 1.3292 -3.2522
H -0.7674 0.8055 -1.0252
H 1.0865 -0.7745 0.8261
H -1.9499 -0.0591 0.9877
H -0.0852 -1.6532 2.8358

Vibrational wavenumbers, cm⁻¹: 60, 78, 78, 129, 176, 204, 250, 300, 342, 475, 487, 554, 576, 637, 813, 881, 895, 971, 974, 1016, 1026, 1047, 1169, 1200, 1253, 1317, 1326, 1351, 1400, 1473, 1484, 1638, 1672, 1757, 2272, 3042, 3110, 3167, 3168, 3170, 3178, 3194
Zero-point energy: 318.9 kJ/mol
Entropy at 298.15 K (vibrations below 60 cm^-1 counted as 60): 409.7 J/(mol K)
Rotational constants (GHz): 8.205, 0.508, 0.480

CC(=O)/C=C\C=C/C#N, C7H7NO:

16
CC(=O)/C=C\C=C/C#N C7H7NO
C 1.9098 0.3590 2.4083
C 1.3587 0.1523 1.0226
O 2.0886 0.0264 0.0581
C -0.1253 0.1124 0.9331
C -0.8612 -0.0426 -0.1852
C -0.3515 -0.1996 -1.5319
C -1.1599 -0.3561 -2.5985
C -2.5845 -0.3834 -2.4895
N -3.7401 -0.4068 -2.4051
H 2.9934 0.3954 2.3742
H 1.5168 1.2845 2.8303
H 1.5843 -0.4547 3.0577
H -0.6528 0.2229 1.8721
H -1.9402 -0.0498 -0.0781
H 0.7172 -0.1899 -1.6761
H -0.7533 -0.4700 -3.5920

Vibrational wavenumbers, cm⁻¹: 32, 48, 105, 136, 172, 246, 305, 337, 341, 482, 508, 616, 640, 753, 762, 824, 834, 931, 985, 1008, 1031, 1046, 1107, 1209, 1220, 1281, 1381, 1395, 1465, 1477, 1484, 1608, 1664, 1749, 2269, 3042, 3111, 3156, 3170, 3179, 3210, 3237
Zero-point energy: 320.3 kJ/mol
Entropy at 298.15 K (vibrations below 60 cm^-1 counted as 60): 403.8 J/(mol K)
Rotational constants (GHz): 5.589, 0.683, 0.611

CC(=O)/C=C\C=C\C#N, C7H7NO:

16
CC(=O)/C=C\C=C\C#N C7H7NO
C 2.4183 1.8234 0.7155
C 1.0856 1.1798 0.4377
O 0.0423 1.7903 0.5652
C 1.1474 -0.2399 -0.0009
C 0.0991 -1.0278 -0.3103
C -1.3018 -0.6610 -0.2838
C -2.2432 -1.5604 -0.6243
C -3.6355 -1.2494 -0.6173
N -4.7724 -1.0255 -0.6216
H 2.2724 2.8473 1.0423
H 2.9512 1.2583 1.4810
H 3.0322 1.8033 -0.1861
H 2.1399 -0.6664 -0.0735
H 0.3127 -2.0469 -0.6145
H -1.5703 0.3414 0.0116
H -1.9780 -2.5665 -0.9210

Vibrational wavenumbers, cm⁻¹: 29, 86, 124, 130, 144, 209, 307, 327, 331, 485, 491, 552, 604, 702, 764, 851, 868, 981, 998, 1020, 1031, 1046, 1128, 1210, 1247, 1283, 1322, 1394, 1454, 1475, 1484, 1622, 1668, 1751, 2271, 3041, 3110, 3148, 3170, 3178, 3184, 3231
Zero-point energy: 319.7 kJ/mol
Entropy at 298.15 K (vibrations below 60 cm^-1 counted as 60): 404.5 J/(mol K)
Rotational constants (GHz): 5.068, 0.649, 0.578

O=C([C@H]1CCc2nnoc2CC1)[C@@H]1CCCNC1, C13H19N3O2:

37
O=C([C@H]1CCc2nnoc2CC1)[C@@H]1CCCNC1 C13H19N3O2
O -0.0694 1.5364 -0.4208
C 0.0306 0.6542 0.4100
C 0.6972 -0.6665 0.0486
C -0.0170 -1.2738 -1.1650
C 0.7154 -2.4359 -1.8362
C 1.8512 -1.9454 -2.6676
N 2.2825 -2.5608 -3.8224
N 3.2154 -1.9105 -4.3535
O 3.4701 -0.7621 -3.5377
C 2.6071 -0.8284 -2.5213
C 2.6392 0.2024 -1.4505
C 2.2104 -0.4117 -0.1162
C -0.4716 0.8130 1.8292
C -1.6797 -0.1136 2.0591
C -2.9068 0.3982 1.3118
C -3.1883 1.8499 1.6940
N -2.0525 2.7382 1.4874
C -0.8532 2.2590 2.1584
H 0.5883 -1.3483 0.8953
H -0.1830 -0.4870 -1.9028
H -1.0032 -1.6100 -0.8375
H 0.0291 -2.9710 -2.4920
H 1.0599 -3.1571 -1.0902
H 3.6577 0.5820 -1.3733
H 1.9953 1.0443 -1.7094
H 2.7392 -1.3573 0.0163
H 2.5396 0.2395 0.6967
H 0.3420 0.4865 2.4873
H -1.4457 -1.1402 1.7710
H -1.8918 -0.1279 3.1311
H -2.7392 0.3383 0.2321
H -3.7711 -0.2285 1.5389
H -4.0356 2.2382 1.1304
H -3.4587 1.8943 2.7537
H -1.8519 2.8050 0.4976
H -1.0205 2.3279 3.2370
H -0.0310 2.9289 1.9104

Vibrational wavenumbers, cm⁻¹: 13, 33, 47, 104, 135, 151, 170, 196, 222, 243, 271, 283, 302, 332, 354, 388, 393, 445, 462, 492, 533, 576, 646, 660, 681, 681, 699, 712, 772, 799, 809, 820, 844, 880, 887, 894, 930, 938, 961, 967, 1006, 1009, 1031, 1054, 1057, 1076, 1085, 1109, 1133, 1145, 1152, 1169, 1184, 1202, 1214, 1225, 1232, 1262, 1274, 1296, 1303, 1321, 1336, 1352, 1354, 1357, 1376, 1378, 1383, 1394, 1401, 1404, 1419, 1426, 1444, 1481, 1488, 1489, 1491, 1493, 1500, 1502, 1505, 1509, 1669, 1749, 3008, 3016, 3023, 3027, 3030, 3032, 3034, 3037, 3046, 3057, 3072, 3078, 3079, 3089, 3093, 3093, 3098, 3105, 3533
Zero-point energy: 835.7 kJ/mol
Entropy at 298.15 K (vibrations below 60 cm^-1 counted as 60): 518.6 J/(mol K)
Rotational constants (GHz): 1.192, 0.201, 0.189

C(=C/c1nc2c([nH]1)C[C@H]1CCC[C@H]1C2)/c1ncccn1, C16H18N4:

38
C(=C/c1nc2c([nH]1)C[C@H]1CCC[C@H]1C2)/c1ncccn1 C16H18N4
C -0.5492 3.1281 2.5944
C 0.5194 2.4725 2.0832
C 0.6743 1.3132 1.2465
N 1.8750 0.8735 0.8723
C 1.6271 -0.2288 0.1079
C 0.2752 -0.4593 0.0140
N -0.3183 0.5270 0.7424
C -0.3878 -1.5813 -0.6997
C 0.6387 -2.3039 -1.5776
C 0.9016 -1.6582 -2.9409
C 2.2322 -2.2819 -3.4179
C 2.8264 -3.0018 -2.1814
C 2.0578 -2.4244 -0.9912
C 2.6481 -1.0665 -0.5774
C -1.9859 2.9067 2.4799
N -2.7334 3.8098 3.1472
C -4.0512 3.6725 3.0829
C -4.6665 2.6535 2.3658
C -3.8207 1.7738 1.7162
N -2.4929 1.8866 1.7653
H -0.3324 3.9911 3.2074
H 1.4871 2.8833 2.3416
H -1.2987 0.7281 0.9273
H -0.8156 -2.2807 0.0241
H -1.2166 -1.2228 -1.3167
H 0.2794 -3.3222 -1.7529
H 0.0824 -1.8299 -3.6384
H 1.0015 -0.5780 -2.8175
H 2.9092 -1.5167 -3.7939
H 2.0693 -2.9860 -4.2322
H 3.9023 -2.8538 -2.0893
H 2.6482 -4.0756 -2.2507
H 2.0668 -3.0935 -0.1284
H 3.5125 -1.2203 0.0695
H 3.0189 -0.5389 -1.4618
H -4.6356 4.4051 3.6256
H -5.7392 2.5522 2.3198
H -4.2094 0.9473 1.1346

Vibrational wavenumbers, cm⁻¹: 27, 47, 57, 76, 110, 132, 163, 171, 189, 236, 258, 305, 310, 323, 379, 407, 420, 448, 556, 558, 574, 596, 619, 649, 672, 687, 699, 746, 770, 778, 788, 801, 806, 830, 836, 859, 875, 885, 899, 903, 977, 991, 1001, 1007, 1009, 1011, 1013, 1028, 1032, 1060, 1087, 1094, 1117, 1129, 1164, 1189, 1196, 1207, 1219, 1226, 1236, 1244, 1259, 1268, 1271, 1300, 1304, 1316, 1329, 1334, 1342, 1356, 1373, 1388, 1394, 1406, 1438, 1469, 1472, 1485, 1490, 1494, 1505, 1512, 1523, 1550, 1594, 1620, 1629, 1670, 3011, 3019, 3025, 3043, 3044, 3048, 3056, 3067, 3082, 3086, 3095, 3114, 3172, 3174, 3178, 3200, 3226, 3398
Zero-point energy: 842.2 kJ/mol
Entropy at 298.15 K (vibrations below 60 cm^-1 counted as 60): 530.5 J/(mol K)
Rotational constants (GHz): 0.989, 0.152, 0.137